# Electron affinities of radicals, calculated (isolated molecules, 298.15 K, ±0.02 eV)

radical	anion	electron affinity (eV)
C[C](N)C(=O)NCC(C)C	C[C-](N)C(=O)NCC(C)C	0.937
CC(C)CNC(=O)C(C)[NH]	CC(C)CNC(=O)C(C)[NH-]	1.531
O=C(O)[CH]N1C=CC=CC1	O=C(O)[CH-]N1C=CC=CC1	1.534
CC(=O)OC1CO[C](S(C)(=O)=O)C1	CC(=O)OC1CO[C-](S(C)(=O)=O)C1	1.736
[CH2]C(=O)NC(C)CBr	[CH2-]C(=O)NC(C)CBr	1.815
[CH2]C(=O)OC1COC(S(C)(=O)=O)C1	[CH2-]C(=O)OC1COC(S(C)(=O)=O)C1	2.287
[O]CC1COO1	[O-]CC1COO1	2.382
[CH2]S(=O)(=O)C1CC(OC(C)=O)CO1	[CH2-]S(=O)(=O)C1CC(OC(C)=O)CO1	2.403
[CH2]C(=O)Oc1csc(OC(C)=O)n1	[CH2-]C(=O)Oc1csc(OC(C)=O)n1	2.413
CC(C)C[N]C(=O)C(C)N	CC(C)C[N-]C(=O)C(C)N	2.836
CC(C)c1cc([O])ccn1	CC(C)c1cc([O-])ccn1	2.969
CC(=O)[N]C(C)CBr	CC(=O)[N-]C(C)CBr	3.086